# Computed conformers (gas phase, atoms numbered as in the SMILES, hydrogens last, machine-learned potential, ±0.004 eV)

## O=C(Nc1ncc2ccccc2n1)c1ccc[nH]1

conformer,shape,energy above the lowest (eV)
1,O1-C2-N3-C4 -177°; C2-N3-C4-N5 178°; O1-C2-C14-C15 0°; hydrogen bond N18-H···N13 1.81 Å,0.000
2,O1-C2-N3-C4 0°; C2-N3-C4-N5 -180°; O1-C2-C14-C15 180°,0.005
3,O1-C2-N3-C4 -1°; C2-N3-C4-N5 1°; O1-C2-C14-C15 180°,0.043
4,O1-C2-N3-C4 -152°; C2-N3-C4-N5 178°; O1-C2-C14-C15 -164°,0.061
5,O1-C2-N3-C4 179°; C2-N3-C4-N5 1°; O1-C2-C14-C15 0°; hydrogen bond N18-H···N5 1.83 Å,0.083

## CO[P@@](C)(=O)OCc1ccc(F)cc1

conformer,shape,energy above the lowest (eV)
1,C1-O2-P3-C4 -169°; O2-P3-O6-C7 -116°; P3-O6-C7-C8 79°; O6-C7-C8-C9 76°,0.000
2,C1-O2-P3-C4 -175°; O2-P3-O6-C7 -154°; P3-O6-C7-C8 -70°; O6-C7-C8-C9 101°,0.011
3,C1-O2-P3-C4 -95°; O2-P3-O6-C7 -79°; P3-O6-C7-C8 -109°; O6-C7-C8-C9 71°,0.071
4,C1-O2-P3-C4 -84°; O2-P3-O6-C7 -148°; P3-O6-C7-C8 -73°; O6-C7-C8-C9 99°,0.102

## O=C(CN[C@@H](/C=N/O)c1ccccc1NO)c1nnno1

conformer,shape,energy above the lowest (eV)
1,O1-C2-C3-N4 51°; C2-C3-N4-C5 85°; C3-N4-C5-C6 177°; N4-C5-C6-N7 125°; C6-N7-O8-H27 -178°; hydrogen bond N15-H···N7 2.30 Å,0.000
2,O1-C2-C3-N4 12°; C2-C3-N4-C5 70°; C3-N4-C5-C6 67°; N4-C5-C6-N7 -108°; C6-N7-O8-H27 178°; hydrogen bond N15-H···N4 2.12 Å,0.006
3,O1-C2-C3-N4 112°; C2-C3-N4-C5 -61°; C3-N4-C5-C6 164°; N4-C5-C6-N7 -20°; C6-N7-O8-H27 -178°; hydrogen bond N15-H···N4 2.17 Å,0.040
4,O1-C2-C3-N4 12°; C2-C3-N4-C5 -167°; C3-N4-C5-C6 175°; N4-C5-C6-N7 -111°; C6-N7-O8-H27 180°; hydrogen bond O16-H···N4 1.91 Å,0.089
5,O1-C2-C3-N4 4°; C2-C3-N4-C5 -66°; C3-N4-C5-C6 -159°; N4-C5-C6-N7 24°; C6-N7-O8-H27 177°; hydrogen bond N15-H···N7 2.17 Å,0.104

## O=C(CN[C@@H](/C=N\O)c1ccccc1NO)c1nnno1

conformer,shape,energy above the lowest (eV)
1,O1-C2-C3-N4 118°; C2-C3-N4-C5 -60°; C3-N4-C5-C6 166°; N4-C5-C6-N7 -75°; C6-N7-O8-H27 -177°; hydrogen bond N15-H···N4 2.11 Å,0.000
2,O1-C2-C3-N4 136°; C2-C3-N4-C5 -52°; C3-N4-C5-C6 176°; N4-C5-C6-N7 -77°; C6-N7-O8-H27 -180°; hydrogen bond O16-H···O1 2.14 Å,0.152
3,O1-C2-C3-N4 -13°; C2-C3-N4-C5 -96°; C3-N4-C5-C6 66°; N4-C5-C6-N7 -104°; C6-N7-O8-H27 -178°; hydrogen bond O16-H···O1 2.26 Å; hydrogen bond O16-H···N4 2.09 Å,0.156
4,O1-C2-C3-N4 -15°; C2-C3-N4-C5 163°; C3-N4-C5-C6 68°; N4-C5-C6-N7 -118°; C6-N7-O8-H27 -180°; hydrogen bond N15-H···O8 2.29 Å,0.190
5,O1-C2-C3-N4 15°; C2-C3-N4-C5 61°; C3-N4-C5-C6 68°; N4-C5-C6-N7 -99°; C6-N7-O8-H27 -175°; hydrogen bond N15-H···O1 2.22 Å,0.200

## O=[N+]([O-])c1ccc([C@H]2C=C[C@@H](S)C=C2)cc1

conformer,shape,energy above the lowest (eV)
1,O1-N2-C4-C5 0°; C6-C7-C8-C9 117°; C10-C11-S12-H23 64°,0.000
2,O1-N2-C4-C5 179°; C6-C7-C8-C9 -87°; C10-C11-S12-H23 59°,0.003
3,O1-N2-C4-C5 179°; C6-C7-C8-C9 122°; C10-C11-S12-H23 -63°,0.025

## O=[N+]([O-])c1ccc([C@H]2C=C[C@H](S)C=C2)cc1

conformer,shape,energy above the lowest (eV)
1,O1-N2-C4-C5 -180°; C6-C7-C8-C9 118°; C10-C11-S12-H23 -63°,0.000
2,O1-N2-C4-C5 0°; C6-C7-C8-C9 117°; C10-C11-S12-H23 72°,0.065